## Bonds broken and formed, calculated (isolated molecules, 298.15 K, bond dissociation enthalpies in kJ/mol, ±2 kJ/mol)

C#CCc1cc(=O)[nH]c(=O)[nH]1 + hydrogen fluoride, F -> O=c1cc(CF)[nH]c(=O)[nH]1 + acetylene, C#C; broken C-C in C#CCc1cc(=O)[nH]c(=O)[nH]1 469.8, F-H in hydrogen fluoride, F 570.3; formed C-F in O=c1cc(CF)[nH]c(=O)[nH]1 409.9, C-H in acetylene, C#C 557.2; ΔH 1040.1 - 967.1 = 73.0 kJ/mol

CC(=O)Nc1cc(=O)[nH]c(=O)[nH]1 + hydrogen sulfide, S -> CC(=O)S + Nc1cc(=O)[nH]c(=O)[nH]1; broken C-N in CC(=O)Nc1cc(=O)[nH]c(=O)[nH]1 346.7, S-H in hydrogen sulfide, S 380.5; formed C-S in CC(=O)S 310.1, N-H in Nc1cc(=O)[nH]c(=O)[nH]1 378.4; ΔH 727.2 - 688.5 = 38.7 kJ/mol